# Vibrations, calculated (gas phase, harmonic)

## NC[C@@H]1OCOO1, C3H7NO3

Frequencies (harmonic, cm-1): 98, 130, 252, 260, 344, 366, 636, 718, 756, 826, 866, 880, 908, 987, 1033, 1086, 1132, 1160, 1169, 1217, 1241, 1353, 1384, 1395, 1411, 1423, 1483, 1536, 1676, 3039, 3041, 3066, 3112, 3132, 3512, 3597
Zero-point energy: 300.4 kJ/mol
Entropy at 298.15 K (vibrations below 60 cm^-1 counted as 60): 339.8 J/(mol K)
Rotational constants (GHz): 5.427, 2.136, 1.948

## O=C[C@@H]1OCOO1, C3H4O4

Frequencies (harmonic, cm-1): 74, 112, 271, 357, 408, 458, 728, 784, 841, 951, 970, 1022, 1070, 1107, 1145, 1163, 1243, 1300, 1322, 1402, 1412, 1532, 1792, 2980, 3061, 3108, 3152
Zero-point energy: 202.0 kJ/mol
Entropy at 298.15 K (vibrations below 60 cm^-1 counted as 60): 334.3 J/(mol K)
Rotational constants (GHz): 6.480, 2.055, 1.828

## O=[N+]([O-])[C@@H]1OCOO1, C2H3NO5

Frequencies (harmonic, cm-1): 42, 111, 242, 298, 371, 422, 712, 741, 748, 810, 866, 922, 966, 1035, 1079, 1176, 1192, 1246, 1318, 1338, 1391, 1414, 1524, 1641, 3090, 3146, 3184
Zero-point energy: 185.6 kJ/mol
Entropy at 298.15 K (vibrations below 60 cm^-1 counted as 60): 345.7 J/(mol K)
Rotational constants (GHz): 4.797, 1.674, 1.552

## OB(O)[C@@H]1OCOO1, C2H5BO5

Frequencies (harmonic, cm-1): 57, 110, 164, 243, 335, 375, 500, 559, 636, 671, 706, 748, 817, 860, 973, 989, 1028, 1062, 1086, 1103, 1155, 1229, 1303, 1338, 1406, 1437, 1494, 1538, 3035, 3048, 3126, 3812, 3857
Zero-point energy: 244.0 kJ/mol
Entropy at 298.15 K (vibrations below 60 cm^-1 counted as 60): 360.6 J/(mol K)
Rotational constants (GHz): 4.510, 1.472, 1.202

## S[C@@H]1OCOO1, C2H4O3S

Frequencies (harmonic, cm-1): 98, 222, 299, 342, 396, 648, 731, 796, 843, 953, 988, 1011, 1083, 1111, 1163, 1241, 1318, 1366, 1409, 1535, 2709, 3052, 3066, 3143
Zero-point energy: 176.6 kJ/mol
Entropy at 298.15 K (vibrations below 60 cm^-1 counted as 60): 324.0 J/(mol K)
Rotational constants (GHz): 7.652, 2.108, 1.795

## c1cc([C@@H]2OCOO2)ccn1, C7H7NO3

Frequencies (harmonic, cm-1): 19, 84, 118, 219, 297, 340, 369, 382, 537, 644, 674, 710, 746, 761, 825, 853, 885, 890, 973, 985, 1005, 1008, 1025, 1084, 1088, 1098, 1121, 1160, 1233, 1237, 1245, 1270, 1340, 1353, 1407, 1417, 1448, 1532, 1537, 1620, 1652, 3046, 3050, 3137, 3178, 3179, 3197, 3218
Zero-point energy: 360.0 kJ/mol
Entropy at 298.15 K (vibrations below 60 cm^-1 counted as 60): 388.0 J/(mol K)
Rotational constants (GHz): 3.334, 0.677, 0.612